# Enthalpies of isomers of C12H13FN4O2S (calculated, gas phase, 298.15 K, ±1.3 kJ/mol)

{"isomer": "CCOc1ccc(C[C@@](F)(/C=N/O)c2nnsn2)cc1", "relative_enthalpy_kj_per_mol": 0.0}
{"isomer": "CCOc1ccc(C[C@@](F)(/C=N\\O)c2nnsn2)cc1", "relative_enthalpy_kj_per_mol": 2.5}